## Computed bond lengths and angles (isolated molecules, atoms numbered as in the SMILES, hydrogens last)

### O/N=C\[C@H]1CCN1

| bond | length (Å) |
| --- | --- |
| O1-N2 | 1.409 |
| N2=C3 | 1.275 |
| C3-C4 | 1.490 |
| C4-C5 | 1.546 |
| C5-C6 | 1.538 |
| C6-N7 | 1.483 |
| N7-C4 | 1.479 |

| angle | value (degrees) |
| --- | --- |
| O1-N2-C3 | 110.1 |
| N2-C3-C4 | 125.8 |
| C3-C4-C5 | 118.5 |
| C3-C4-N7 | 114.3 |
| C5-C4-N7 | 88.6 |
| C4-C5-C6 | 85.7 |
| C5-C6-N7 | 88.7 |
| C6-N7-C4 | 90.2 |

### O/N=C\[C@H]1CCN[C@H](/C=N/O)C1

| bond | length (Å) |
| --- | --- |
| O1-N2 | 1.408 |
| N2=C3 | 1.276 |
| C3-C4 | 1.496 |
| C4-C5 | 1.525 |
| C5-C6 | 1.518 |
| C6-N7 | 1.463 |
| N7-C8 | 1.456 |
| C8-C9 | 1.510 |
| C9=N10 | 1.271 |
| N10-O11 | 1.404 |
| C8-C12 | 1.528 |
| C12-C4 | 1.532 |

| angle | value (degrees) |
| --- | --- |
| O1-N2-C3 | 111.0 |
| N2-C3-C4 | 126.9 |
| C3-C4-C5 | 111.6 |
| C3-C4-C12 | 110.3 |
| C5-C4-C12 | 109.2 |
| C4-C5-C6 | 110.1 |
| C5-C6-N7 | 109.9 |
| C6-N7-C8 | 113.8 |
| N7-C8-C9 | 115.5 |
| N7-C8-C12 | 109.8 |
| C9-C8-C12 | 110.6 |
| C8-C9-N10 | 120.5 |
| C9-N10-O11 | 110.8 |
| C8-C12-C4 | 111.1 |